## Isomers (computed, isolated molecules, 298.15 K)

### C7H9BrN4O2 (±0.6 kcal/mol)

isomer: relative enthalpy (kcal/mol)
CN(C)COC(=O)c1nncnc1Br: 62.3
COc1ccnc(N(CBr)C(N)=O)n1: 0.0

### C6H8F3NO2 (±0.5 kcal/mol)

C=C[C@H](O/C=C\N)OC(F)(F)F: 19.3
CC(=O)C/C=N/COC(F)(F)F: 0.0

### C8H9BrO (±0.2 kcal/mol)

C=C/C=C(/Br)C(=O)C(=C)C: 0.9
C=C/C=C(\Br)C(=O)C(=C)C: 0.0

### C18H31NOS (±0.3 kcal/mol)

O[C@H]([C@@H]1CCC[C@H]2SCC[C@H]2C1)[C@]12CCC[C@@H]1CNCC2: 5.0
O[C@H]([C@H]1CCC[C@H]2SCC[C@@H]2C1)[C@]12CCC[C@@H]1CNCC2: 4.1
O[C@H]([C@H]1CCC[C@@H]2SCC[C@H]2C1)[C@]12CCC[C@@H]1CNCC2: 2.5
O[C@H]([C@H]1CCC[C@@H]2SCC[C@H]2C1)[C@@]12CCC[C@H]1CNCC2: 0.0

### C7H9FN9O2P (±0.3 kcal/mol)

C[P@]([C@@H](F)NC(=O)Nc1nn[nH]n1)n1cnnc1C=O: 0.6
C[P@]([C@H](F)NC(=O)Nc1nn[nH]n1)n1cnnc1C=O: 0.0

### C11H13F3N2S (±0.7 kcal/mol)

FC(F)(F)Nc1ccncc1SC1CCCC1: 8.2
CC(C)NC(=S)Nc1ccc(C(F)(F)F)cc1: 0.0

### C7H8O4S2 (±0.6 kcal/mol)

COc1scc(C=O)c1S(C)(=O)=O: 35.6
CC(=O)Oc1ccc(S(C)(=O)=O)s1: 13.2
COC(=O)c1ccc(S(C)(=O)=O)s1: 9.1
COC(=O)c1cscc1S(C)(=O)=O: 8.9
CC(=O)Oc1cscc1S(C)(=O)=O: 8.0
CSc1ccc(OS(=O)(=O)O)cc1: 4.5
O=S(=O)(O)Oc1cccc(CS)c1: 2.8
CS(=O)(=O)c1ccc(CC(=O)O)s1: 0.0

### C7H12O2 (±0.19 kcal/mol)

COCC/C=C\[C@H]1CO1: 0.7
COCC/C=C/[C@H]1CO1: 0.0